Geometry (computed, gas phase, Å, at the energy minimum):

19
C7H8NO2P
C 0.24 0.67 -1.32
C -0.15 2.64 0.50
O 1.14 -2.56 -0.54
H 2.33 -1.34 0.96
C -0.76 0.49 -0.37
H 0.45 -0.09 -2.06
H -1.73 1.44 1.31
H -1.36 -1.59 -1.48
H -1.15 -3.08 0.75
C 0.68 -2.05 0.45
C -0.96 1.51 0.56
C -0.76 -2.06 0.84
P -1.81 -1.00 -0.28
H -0.89 -1.72 1.86
C 0.99 1.84 -1.30
H 1.77 2.00 -2.03
O 1.43 -1.35 1.32
H -0.28 3.44 1.22
N 0.82 2.82 -0.40
SMILES: O=C(O)C[P@@H]c1ccncc1